Conformers (calculated, gas phase, atoms numbered as in the SMILES, hydrogens last, ±0.4 kJ/mol):

CSC[C@@H](CO)CC(=O)O:

conformer  shape                                                                                                                     relative energy (kJ/mol)
1          C1-S2-C3-C4 59°; S2-C3-C4-C5 46°; C3-C4-C5-O6 52°; C4-C5-O6-H19 -83°; C3-C4-C7-C8 163°                                    0.0
2          C1-S2-C3-C4 73°; S2-C3-C4-C5 69°; C3-C4-C5-O6 -176°; C4-C5-O6-H19 172°; C3-C4-C7-C8 70°                                   1.7
3          C1-S2-C3-C4 -173°; S2-C3-C4-C5 74°; C3-C4-C5-O6 70°; C4-C5-O6-H19 81°; C3-C4-C7-C8 -171°; hydrogen bond O6-H···O9 2.14 Å  2.0
4          C1-S2-C3-C4 178°; S2-C3-C4-C5 167°; C3-C4-C5-O6 170°; C4-C5-O6-H19 47°; C3-C4-C7-C8 158°; hydrogen bond O6-H···O9 2.18 Å  2.1
5          C1-S2-C3-C4 -69°; S2-C3-C4-C5 -177°; C3-C4-C5-O6 -174°; C4-C5-O6-H19 -180°; C3-C4-C7-C8 85°                               2.4

CSC[C@@H](CO)[S@@](C)=O:

conformer  shape                                                                                                                       relative energy (kJ/mol)
1          C1-S2-C3-C4 -71°; S2-C3-C4-C5 178°; C3-C4-C5-O6 -169°; C4-C5-O6-H18 -67°; C3-C4-S7-C8 107°; hydrogen bond O6-H···O9 1.91 Å  0.0
2          C1-S2-C3-C4 73°; S2-C3-C4-C5 74°; C3-C4-C5-O6 -166°; C4-C5-O6-H18 -59°; C3-C4-S7-C8 85°; hydrogen bond O6-H···O9 1.95 Å     2.7
3          C1-S2-C3-C4 172°; S2-C3-C4-C5 173°; C3-C4-C5-O6 -169°; C4-C5-O6-H18 -67°; C3-C4-S7-C8 108°; hydrogen bond O6-H···O9 1.91 Å  2.9
4          C1-S2-C3-C4 75°; S2-C3-C4-C5 69°; C3-C4-C5-O6 52°; C4-C5-O6-H18 60°; C3-C4-S7-C8 161°; hydrogen bond O6-H···O9 1.93 Å       3.0
5          C1-S2-C3-C4 172°; S2-C3-C4-C5 161°; C3-C4-C5-O6 48°; C4-C5-O6-H18 64°; C3-C4-S7-C8 157°; hydrogen bond O6-H···O9 1.94 Å     4.4

CSC[C@@H](CO)[S@](C)=O:

conformer  shape                                                                                                                         relative energy (kJ/mol)
1          C1-S2-C3-C4 -96°; S2-C3-C4-C5 60°; C3-C4-C5-O6 51°; C4-C5-O6-H18 54°; C3-C4-S7-C8 46°; hydrogen bond O6-H···O9 1.95 Å         0.0
2          C1-S2-C3-C4 -57°; S2-C3-C4-C5 -172°; C3-C4-C5-O6 -161°; C4-C5-O6-H18 -59°; C3-C4-S7-C8 -52°; hydrogen bond O6-H···O9 1.91 Å   0.6
3          C1-S2-C3-C4 -177°; S2-C3-C4-C5 141°; C3-C4-C5-O6 48°; C4-C5-O6-H18 53°; C3-C4-S7-C8 52°; hydrogen bond O6-H···O9 1.99 Å       3.3
4          C1-S2-C3-C4 -178°; S2-C3-C4-C5 -177°; C3-C4-C5-O6 -162°; C4-C5-O6-H18 -60°; C3-C4-S7-C8 -51°; hydrogen bond O6-H···O9 1.92 Å  3.6
5          C1-S2-C3-C4 69°; S2-C3-C4-C5 59°; C3-C4-C5-O6 -86°; C4-C5-O6-H18 63°; C3-C4-S7-C8 156°                                        7.2

CSC[C@@H](CO)c1ccc(C#N)cc1:

conformer  shape                                                                                       relative energy (kJ/mol)
1          C1-S2-C3-C4 65°; S2-C3-C4-C5 56°; C3-C4-C5-O6 -78°; C4-C5-O6-H23 64°; C3-C4-C7-C8 116°      0.0
2          C1-S2-C3-C4 61°; S2-C3-C4-C5 47°; C3-C4-C5-O6 46°; C4-C5-O6-H23 -82°; C3-C4-C7-C8 104°      0.4
3          C1-S2-C3-C4 -179°; S2-C3-C4-C5 51°; C3-C4-C5-O6 44°; C4-C5-O6-H23 -79°; C3-C4-C7-C8 101°    0.5
4          C1-S2-C3-C4 -65°; S2-C3-C4-C5 179°; C3-C4-C5-O6 -174°; C4-C5-O6-H23 -61°; C3-C4-C7-C8 126°  3.9
5          C1-S2-C3-C4 68°; S2-C3-C4-C5 64°; C3-C4-C5-O6 -175°; C4-C5-O6-H23 -63°; C3-C4-C7-C8 -60°    4.1

CSC[C@@H](CO)c1ccc(C)cc1:

conformer  shape                                                                                        relative energy (kJ/mol)
1          C1-S2-C3-C4 85°; S2-C3-C4-C5 171°; C3-C4-C5-O6 -177°; C4-C5-O6-H22 -56°; C3-C4-C7-C8 112°    0.0
2          C1-S2-C3-C4 75°; S2-C3-C4-C5 72°; C3-C4-C5-O6 64°; C4-C5-O6-H22 64°; C3-C4-C7-C8 -40°        0.7
3          C1-S2-C3-C4 -99°; S2-C3-C4-C5 61°; C3-C4-C5-O6 60°; C4-C5-O6-H22 66°; C3-C4-C7-C8 -43°       1.4
4          C1-S2-C3-C4 -180°; S2-C3-C4-C5 52°; C3-C4-C5-O6 45°; C4-C5-O6-H22 -78°; C3-C4-C7-C8 100°     1.7
5          C1-S2-C3-C4 -60°; S2-C3-C4-C5 -178°; C3-C4-C5-O6 -174°; C4-C5-O6-H22 -55°; C3-C4-C7-C8 133°  1.9

CSC[C@@H](Cl)CO:

conformer  shape                                                                     relative energy (kJ/mol)
1          C1-S2-C3-C4 96°; S2-C3-C4-Cl5 176°; C3-C4-C6-O7 -56°; C4-C6-O7-H16 -63°   0.0
2          C1-S2-C3-C4 -77°; S2-C3-C4-Cl5 170°; C3-C4-C6-O7 -58°; C4-C6-O7-H16 -62°  1.7
3          C1-S2-C3-C4 71°; S2-C3-C4-Cl5 -86°; C3-C4-C6-O7 53°; C4-C6-O7-H16 -83°    7.6
4          C1-S2-C3-C4 -95°; S2-C3-C4-Cl5 68°; C3-C4-C6-O7 -59°; C4-C6-O7-H16 -62°   8.2
5          C1-S2-C3-C4 65°; S2-C3-C4-Cl5 63°; C3-C4-C6-O7 177°; C4-C6-O7-H16 58°     8.5